Computed geometry and vibrations of CSc1ncc(C(=O)NC(=O)Nc2cnccn2)c(P(C)C)n1, C13H15N6O2PS (gas phase, Å, at the energy minimum):

Vibrational wavenumbers, cm⁻¹: 17, 21, 40, 53, 63, 67, 72, 93, 105, 122, 129, 158, 169, 173, 183, 203, 210, 227, 235, 247, 266, 301, 306, 354, 357, 405, 424, 426, 446, 483, 540, 548, 594, 623, 634, 674, 684, 698, 738, 742, 747, 749, 766, 772, 795, 810, 832, 839, 863, 875, 892, 924, 932, 964, 975, 984, 985, 994, 997, 1014, 1029, 1084, 1101, 1180, 1187, 1206, 1208, 1236, 1244, 1277, 1307, 1321, 1332, 1335, 1357, 1362, 1417, 1449, 1458, 1461, 1467, 1474, 1476, 1480, 1498, 1523, 1538, 1579, 1592, 1604, 1627, 1724, 1790, 3037, 3044, 3064, 3128, 3134, 3136, 3153, 3161, 3170, 3182, 3192, 3200, 3248, 3454, 3510
Zero-point energy: 743.3 kJ/mol
Entropy at 298.15 K (vibrations below 60 cm^-1 counted as 60): 672.6 J/(mol K)
Rotational constants (GHz): 0.534, 0.090, 0.080

38
CSc1ncc(C(=O)NC(=O)Nc2cnccn2)c(P(C)C)n1 C13H15N6O2PS
C -0.0178 2.2269 0.3020
C 1.2087 3.4236 2.5437
N 0.0740 -4.9781 -0.9726
O -0.7212 -2.3720 2.2330
H -0.6287 -4.5841 2.2913
N -0.5714 -0.7521 0.6657
C -0.5393 -2.1068 1.0652
C -1.5058 5.7167 -2.9807
C -0.0167 -7.0249 0.2327
H 1.8230 3.9377 1.8074
H -0.7326 -0.1348 1.4522
C -0.2090 -4.3740 0.1777
C -0.8590 1.7838 -1.8820
C 0.1689 -6.3064 -0.9376
H -1.1242 1.0965 -2.6746
P 0.6644 1.7871 1.9572
O -0.1595 -0.8800 -1.5742
N -0.2970 -2.9867 0.0626
C -0.6583 3.8930 -1.1323
C -0.3988 -5.0911 1.3694
H 2.8569 0.8507 2.3140
H -1.6318 6.7781 -3.1807
C 2.2666 1.0609 1.4230
N -1.0031 3.0820 -2.1334
H -0.1683 -2.6000 -0.8685
H -0.8210 5.2793 -3.6995
S -0.8262 5.6166 -1.3191
C -0.4023 1.2791 -0.6676
C -0.3491 -0.2076 -0.5720
H -2.4645 5.2110 -3.0314
H 2.1036 0.1194 0.9016
H 2.8193 1.7421 0.7770
N -0.1580 3.5304 0.0559
N -0.3004 -6.4171 1.3869
H 0.4004 -6.8027 -1.8701
H 1.7757 3.2673 3.4614
H 0.0609 -8.1029 0.2468
H 0.3417 4.0391 2.7692